# Enthalpies of homolysis of CP(C)C1NC(=O)NC1=O (computed, isolated molecules, 298.15 K, ±2 kJ/mol)

| bond | radicals formed | enthalpy of homolysis (kJ/mol) |
| --- | --- | --- |
| C-P | [CH3] (methyl radical) + C[P]C1NC(=O)NC1=O | 316 |
| C-P | C[P]C + O=C1[CH]NC(=O)N1 | 250 |
| C-H | [CH2]P(C)C1NC(=O)NC1=O + [H] (hydrogen atom) | 413 |
| C-H | CP(C)[C]1NC(=O)NC1=O + [H] (hydrogen atom) | 342 |
| N-H | CP(C)C1[N]C(=O)NC1=O + [H] (hydrogen atom) | 439 |
| N-H | CP(C)C1NC(=O)[N]C1=O + [H] (hydrogen atom) | 502 |